# Heats of reaction, computed (gas phase, 298.15 K, from a machine-learned potential, ±0.6 kcal/mol)

| reaction | type | heat of reaction (kcal/mol) | Gibbs energy of reaction (kcal/mol) | log10 K |
| --- | --- | --- | --- | --- |
| CC(C)C1COO1 + methane (C) → ethane (CC) + CCC1COO1 | exchange of groups with methane | 4.8 | 3.7 | -2.7 |
| CC(C)C1COO1 + chlorine (ClCl) → CC(C)C1OOC1Cl + hydrogen chloride (Cl) | chlorination of a saturated carbon | -32.5 | -31.6 | 23.1 |
| O=CC=NCCc1ccccc1 + nitric acid (O[N+](=O)[O-]) → O=CC=NCCc1ccccc1[N+](=O)[O-] + water (O) | nitration of the aromatic ring with nitric acid | -28.0 | -26.1 | 19.2 |
| O=CC=NCCc1ccccc1 + hydrogen ([H][H]) → OCC=NCCc1ccccc1 | hydrogenation of the C=O bond | -20.5 | -11.6 | 8.5 |